Reaction enthalpies from bond strengths, calculated (gas phase, 298.15 K, bond dissociation enthalpies in kcal/mol, ±0.5 kcal/mol)

CCc1ccncc1CC + ClCl -> Cl + CCc1cncc(Cl)c1CC; broken H-C in CCc1ccncc1CC 112.7, Cl-Cl in ClCl 57.8; formed H-Cl in Cl 103.0, C-Cl in CCc1cncc(Cl)c1CC 96.8; ΔH 170.5 - 199.8 = -29.3 kcal/mol

CCc1ccncc1CN + ClCl -> CCl + NCc1cnccc1CCl; broken C-C in CCc1ccncc1CN 78.5, Cl-Cl in ClCl 57.8; formed C-Cl in CCl 83.6, C-Cl in NCc1cnccc1CCl 72.9; ΔH 136.3 - 156.5 = -20.2 kcal/mol